Reaction enthalpies from bond strengths (calculated, gas phase, 298.15 K, bond dissociation enthalpies in kcal/mol, ±0.5 kcal/mol)

C[N+]([O-])=CCc1ccccc1 + Cl -> Clc1ccccc1 + CC=[N+](C)[O-]; broken C-C in C[N+]([O-])=CCc1ccccc1 78.4, Cl-H in Cl 103.0; formed C-Cl in Clc1ccccc1 96.9, C-H in CC=[N+](C)[O-] 77.8; ΔH 181.4 - 174.7 = 6.7 kcal/mol